Reaction enthalpies from bond strengths (computed, gas phase, 298.15 K, bond dissociation enthalpies in kJ/mol, ±2 kJ/mol)

N#CC1CCC(=O)CC1 + hydrogen bromide (Br) -> O=C1CCC(Br)CC1 + hydrogen cyanide (C#N): ΔH 37 kJ/mol
  broken: C-C in N#CC1CCC(=O)CC1 501, Br-H in hydrogen bromide (Br) 365
  formed: C-Br in O=C1CCC(Br)CC1 301, C-H in hydrogen cyanide (C#N) 528

NC1CCC(=O)CC1 + water (O) -> hydroxylamine (NO) + cyclohexanone (O=C1CCCCC1): ΔH 177 kJ/mol
  broken: N-C in NC1CCC(=O)CC1 363, O-H in water (O) 496
  formed: N-O in hydroxylamine (NO) 266, C-H in cyclohexanone (O=C1CCCCC1) 416